## Bond lengths and angles (calculated, gas phase, atoms numbered as in the SMILES, hydrogens last)

### COc1ccc(/C=C\[C@H]2C[C@@H]2CCO)cc1

| bond | length (Å) |
| --- | --- |
| C1-O2 | 1.414 |
| O2-C3 | 1.359 |
| C3:C4 | 1.392 |
| C4:C5 | 1.393 |
| C5:C6 | 1.394 |
| C6-C7 | 1.469 |
| C7=C8 | 1.342 |
| C8-C9 | 1.474 |
| C9-C10 | 1.507 |
| C10-C11 | 1.506 |
| C11-C12 | 1.506 |
| C12-C13 | 1.520 |
| C13-O14 | 1.418 |
| C6:C15 | 1.403 |
| C15:C16 | 1.383 |
| C16:C3 | 1.396 |
| C11-C9 | 1.511 |
| C1-H17 | 1.091 |
| C1-H18 | 1.085 |
| C1-H19 | 1.091 |
| C4-H20 | 1.079 |
| C5-H21 | 1.082 |
| C7-H22 | 1.084 |
| C8-H23 | 1.085 |
| C9-H24 | 1.082 |
| C10-H25 | 1.081 |
| C10-H26 | 1.081 |
| C11-H27 | 1.084 |
| C12-H28 | 1.093 |
| C12-H29 | 1.094 |
| C13-H30 | 1.088 |
| C13-H31 | 1.096 |
| O14-H32 | 0.960 |
| C15-H33 | 1.081 |
| C16-H34 | 1.081 |

| angle | value (degrees) |
| --- | --- |
| C1-O2-C3 | 116.9 |
| O2-C3-C4 | 124.6 |
| O2-C3-C16 | 115.8 |
| C4-C3-C16 | 119.6 |
| C3-C4-C5 | 119.4 |
| C4-C5-C6 | 122.0 |
| C5-C6-C7 | 119.6 |
| C5-C6-C15 | 117.5 |
| C7-C6-C15 | 122.9 |
| C6-C7-C8 | 127.4 |
| C7-C8-C9 | 126.8 |
| C8-C9-C10 | 119.0 |
| C8-C9-C11 | 119.6 |
| C10-C9-C11 | 59.8 |

### COc1ccc(/C=C/[C@H]2C[C@H]2F)cc1

| bond | length (Å) |
| --- | --- |
| C1-O2 | 1.414 |
| O2-C3 | 1.359 |
| C3:C4 | 1.399 |
| C4:C5 | 1.380 |
| C5:C6 | 1.404 |
| C6-C7 | 1.465 |
| C7=C8 | 1.339 |
| C8-C9 | 1.471 |
| C9-C10 | 1.527 |
| C10-C11 | 1.481 |
| C11-F12 | 1.368 |
| C6:C13 | 1.392 |
| C13:C14 | 1.395 |
| C14:C3 | 1.389 |
| C11-C9 | 1.497 |
| C1-H15 | 1.091 |
| C1-H16 | 1.091 |
| C1-H17 | 1.085 |
| C4-H18 | 1.081 |
| C5-H19 | 1.081 |
| C7-H20 | 1.086 |
| C8-H21 | 1.083 |
| C9-H22 | 1.082 |
| C10-H23 | 1.080 |
| C10-H24 | 1.079 |
| C11-H25 | 1.079 |
| C13-H26 | 1.083 |
| C14-H27 | 1.079 |

| angle | value (degrees) |
| --- | --- |
| C1-O2-C3 | 116.8 |
| O2-C3-C4 | 115.7 |
| O2-C3-C14 | 124.7 |
| C4-C3-C14 | 119.6 |
| C3-C4-C5 | 120.3 |
| C4-C5-C6 | 121.2 |
| C5-C6-C7 | 123.2 |
| C5-C6-C13 | 117.5 |
| C7-C6-C13 | 119.3 |
| C6-C7-C8 | 126.6 |
| C7-C8-C9 | 123.0 |
| C8-C9-C10 | 119.2 |
| C8-C9-C11 | 119.8 |
| C10-C9-C11 | 58.6 |

### COc1ccc(/C=C\[C@H]2C[C@@H]2F)cc1

| bond | length (Å) |
| --- | --- |
| C1-O2 | 1.414 |
| O2-C3 | 1.359 |
| C3:C4 | 1.397 |
| C4:C5 | 1.381 |
| C5:C6 | 1.403 |
| C6-C7 | 1.468 |
| C7=C8 | 1.342 |
| C8-C9 | 1.475 |
| C9-C10 | 1.521 |
| C10-C11 | 1.482 |
| C11-F12 | 1.369 |
| C6:C13 | 1.394 |
| C13:C14 | 1.394 |
| C14:C3 | 1.391 |
| C11-C9 | 1.496 |
| C1-H15 | 1.091 |
| C1-H16 | 1.085 |
| C1-H17 | 1.091 |
| C4-H18 | 1.080 |
| C5-H19 | 1.082 |
| C7-H20 | 1.084 |
| C8-H21 | 1.085 |
| C9-H22 | 1.081 |
| C10-H23 | 1.079 |
| C10-H24 | 1.080 |
| C11-H25 | 1.080 |
| C13-H26 | 1.081 |
| C14-H27 | 1.079 |

| angle | value (degrees) |
| --- | --- |
| C1-O2-C3 | 116.9 |
| O2-C3-C4 | 115.8 |
| O2-C3-C14 | 124.5 |
| C4-C3-C14 | 119.6 |
| C3-C4-C5 | 120.0 |
| C4-C5-C6 | 121.6 |
| C5-C6-C7 | 119.1 |
| C5-C6-C13 | 117.6 |
| C7-C6-C13 | 123.3 |
| C6-C7-C8 | 127.7 |
| C7-C8-C9 | 126.3 |
| C8-C9-C10 | 120.0 |
| C8-C9-C11 | 120.5 |
| C10-C9-C11 | 58.8 |

### COc1ccc(/C=C\[C@H]2C[C@@H]2N(C)C)cc1

| bond | length (Å) |
| --- | --- |
| C1-O2 | 1.413 |
| O2-C3 | 1.360 |
| C3:C4 | 1.396 |
| C4:C5 | 1.382 |
| C5:C6 | 1.402 |
| C6-C7 | 1.471 |
| C7=C8 | 1.342 |
| C8-C9 | 1.472 |
| C9-C10 | 1.520 |
| C10-C11 | 1.492 |
| C11-N12 | 1.431 |
| N12-C13 | 1.453 |
| N12-C14 | 1.453 |
| C6:C15 | 1.393 |
| C15:C16 | 1.394 |
| C16:C3 | 1.391 |
| C11-C9 | 1.503 |
| C1-H17 | 1.085 |
| C1-H18 | 1.091 |
| C1-H19 | 1.091 |
| C4-H20 | 1.080 |
| C5-H21 | 1.082 |
| C7-H22 | 1.084 |
| C8-H23 | 1.085 |
| C9-H24 | 1.080 |
| C10-H25 | 1.080 |
| C10-H26 | 1.080 |
| C11-H27 | 1.093 |
| C13-H28 | 1.089 |
| C13-H29 | 1.088 |
| C13-H30 | 1.101 |
| C14-H31 | 1.101 |
| C14-H32 | 1.089 |
| C14-H33 | 1.088 |
| C15-H34 | 1.081 |
| C16-H35 | 1.079 |

| angle | value (degrees) |
| --- | --- |
| C1-O2-C3 | 116.8 |
| O2-C3-C4 | 115.8 |
| O2-C3-C16 | 124.5 |
| C4-C3-C16 | 119.6 |
| C3-C4-C5 | 120.0 |
| C4-C5-C6 | 121.5 |
| C5-C6-C7 | 119.7 |
| C5-C6-C15 | 117.6 |
| C7-C6-C15 | 122.6 |
| C6-C7-C8 | 126.9 |
| C7-C8-C9 | 126.8 |
| C8-C9-C10 | 119.8 |
| C8-C9-C11 | 119.0 |
| C10-C9-C11 | 59.2 |

### COc1ccc(/C=C/[C@H]2C[C@@H]2OC(C)=O)cc1

| bond | length (Å) |
| --- | --- |
| C1-O2 | 1.414 |
| O2-C3 | 1.359 |
| C3:C4 | 1.399 |
| C4:C5 | 1.380 |
| C5:C6 | 1.404 |
| C6-C7 | 1.466 |
| C7=C8 | 1.338 |
| C8-C9 | 1.478 |
| C9-C10 | 1.512 |
| C10-C11 | 1.487 |
| C11-O12 | 1.412 |
| O12-C13 | 1.353 |
| C13-C14 | 1.499 |
| C13=O15 | 1.202 |
| C6:C16 | 1.392 |
| C16:C17 | 1.395 |
| C17:C3 | 1.390 |
| C11-C9 | 1.498 |
| C1-H18 | 1.091 |
| C1-H19 | 1.085 |
| C1-H20 | 1.091 |
| C4-H21 | 1.081 |
| C5-H22 | 1.081 |
| C7-H23 | 1.085 |
| C8-H24 | 1.084 |
| C9-H25 | 1.083 |
| C10-H26 | 1.079 |
| C10-H27 | 1.079 |
| C11-H28 | 1.080 |
| C14-H29 | 1.087 |
| C14-H30 | 1.084 |
| C14-H31 | 1.089 |
| C16-H32 | 1.083 |
| C17-H33 | 1.079 |

| angle | value (degrees) |
| --- | --- |
| C1-O2-C3 | 116.8 |
| O2-C3-C4 | 115.7 |
| O2-C3-C17 | 124.6 |
| C4-C3-C17 | 119.6 |
| C3-C4-C5 | 120.3 |
| C4-C5-C6 | 121.2 |
| C5-C6-C7 | 123.1 |
| C5-C6-C16 | 117.6 |
| C7-C6-C16 | 119.3 |
| C6-C7-C8 | 126.4 |
| C7-C8-C9 | 124.6 |
| C8-C9-C10 | 122.4 |
| C8-C9-C11 | 119.0 |
| C10-C9-C11 | 59.2 |

### COc1ccc(/C=C\[C@H]2C[C@H]2OC(C)=O)cc1

| bond | length (Å) |
| --- | --- |
| C1-O2 | 1.413 |
| O2-C3 | 1.360 |
| C3:C4 | 1.392 |
| C4:C5 | 1.393 |
| C5:C6 | 1.393 |
| C6-C7 | 1.470 |
| C7=C8 | 1.341 |
| C8-C9 | 1.476 |
| C9-C10 | 1.517 |
| C10-C11 | 1.482 |
| C11-O12 | 1.411 |
| O12-C13 | 1.352 |
| C13-C14 | 1.498 |
| C13=O15 | 1.203 |
| C6:C16 | 1.403 |
| C16:C17 | 1.383 |
| C17:C3 | 1.396 |
| C11-C9 | 1.504 |
| C1-H18 | 1.091 |
| C1-H19 | 1.091 |
| C1-H20 | 1.085 |
| C4-H21 | 1.079 |
| C5-H22 | 1.083 |
| C7-H23 | 1.084 |
| C8-H24 | 1.084 |
| C9-H25 | 1.081 |
| C10-H26 | 1.079 |
| C10-H27 | 1.080 |
| C11-H28 | 1.079 |
| C14-H29 | 1.084 |
| C14-H30 | 1.089 |
| C14-H31 | 1.086 |
| C16-H32 | 1.082 |
| C17-H33 | 1.081 |

| angle | value (degrees) |
| --- | --- |
| C1-O2-C3 | 116.9 |
| O2-C3-C4 | 124.4 |
| O2-C3-C17 | 115.8 |
| C4-C3-C17 | 119.7 |
| C3-C4-C5 | 119.3 |
| C4-C5-C6 | 121.8 |
| C5-C6-C7 | 119.8 |
| C5-C6-C16 | 118.0 |
| C7-C6-C16 | 122.2 |
| C6-C7-C8 | 126.6 |
| C7-C8-C9 | 125.6 |
| C8-C9-C10 | 118.5 |
| C8-C9-C11 | 119.6 |
| C10-C9-C11 | 58.8 |